Acidities, calculated (isolated molecules, 298.15 K, ±2 kJ/mol)

O=CCC(=O)c1ccncc1

ion formed	atom	deprotonation enthalpy (kJ/mol)
O=C[CH-]C(=O)c1ccncc1	C	1371

CC(CCCO)OP(=O)(O)O

ion formed	atom	deprotonation enthalpy (kJ/mol)
CC(CCCO)OP(=O)([O-])O	O	1351

C#CC(C(=O)O)C(=O)O

ion formed	atom	deprotonation enthalpy (kJ/mol)
C#CC(C(=O)[O-])C(=O)O	O	1315
C#C[C-](C(=O)O)C(=O)O	C	1321
[C-]#CC(C(=O)O)C(=O)O	C	1464